**Reaction enthalpies from bond strengths (computed, gas phase, 298.15 K, bond dissociation enthalpies in kcal/mol, machine-learned potential, ±0.6 kcal/mol)**

N#CCCC(=O)C(=O)CC=O + water, O → O=CCC(=O)C(=O)CO + acetonitrile, CC#N
Broken: C-C in N#CCCC(=O)C(=O)CC=O 76.0, O-H in water, O 118.6
Formed: C-O in O=CCC(=O)C(=O)CO 87.4, C-H in acetonitrile, CC#N 96.3
ΔH = 194.6 - 183.7 = 10.9 kcal/mol

NC(=O)CC(=O)C(=O)CC(F)F + ammonia, N → NC(F)F + CC(=O)C(=O)CC(N)=O
Broken: C-C in NC(=O)CC(=O)C(=O)CC(F)F 87.6, N-H in ammonia, N 107.2
Formed: C-N in NC(F)F 100.1, C-H in CC(=O)C(=O)CC(N)=O 95.6
ΔH = 194.8 - 195.7 = -0.9 kcal/mol

NCC(=O)C(=O)Cc1ccco1 + chlorine, ClCl → NC(Cl)C(=O)C(=O)Cc1ccco1 + hydrogen chloride, Cl
Broken: C-H in NCC(=O)C(=O)Cc1ccco1 71.4, Cl-Cl in chlorine, ClCl 57.8
Formed: C-Cl in NC(Cl)C(=O)C(=O)Cc1ccco1 58.2, H-Cl in hydrogen chloride, Cl 103.0
ΔH = 129.2 - 161.2 = -32.0 kcal/mol

NCCC(=O)C(=O)CF + hydrogen, [H][H] → CC(=O)C(=O)CF + methylamine, CN
Broken: C-C in NCCC(=O)C(=O)CF 76.6, H-H in hydrogen, [H][H] 104.1
Formed: C-H in CC(=O)C(=O)CF 95.1, C-H in methylamine, CN 92.7
ΔH = 180.7 - 187.8 = -7.1 kcal/mol